Effects of one substituent (calculated, isolated molecules, 298.15 K, machine-learned potential, ±2 kJ/mol)

**Bond dissociation enthalpy**

| substituent | molecule | product | bond dissociation enthalpy (kJ/mol) |
| --- | --- | --- | --- |
| phenyl | CC(=O)OCC(C)c1ccccc1 | CC(=O)OC[CH]c1ccccc1 + [CH3] | 327 |
| ethynyl | C#CC(C)COC(C)=O | C#C[CH]COC(C)=O + [CH3] | 332 |
| acetamido | CC(=O)NC(C)COC(C)=O | CC(=O)N[CH]COC(C)=O + [CH3] | 343 |
| nitroamino | CC(=O)OCC(C)N[N+](=O)[O-] | CC(=O)OC[CH]N[N+](=O)[O-] + [CH3] | 346 |
| methylthio | CSC(C)COC(C)=O | CS[CH]COC(C)=O + [CH3] | 346 |
| methoxycarbonyl | COC(=O)C(C)COC(C)=O | COC(=O)[CH]COC(C)=O + [CH3] | 357 |
| dimethylphosphoryl | CC(=O)OCC(C)P(C)(C)=O | CC(=O)OC[CH]P(C)(C)=O + [CH3] | 367 |
| nitrosooxy | CC(=O)OCC(C)ON=O | CC(=O)OC[CH]ON=O + [CH3] | 373 |
| nitro | CC(=O)OCC(C)[N+](=O)[O-] | CC(=O)OC[CH][N+](=O)[O-] + [CH3] | 382 |
| acetoxy | CC(=O)OCC(C)OC(C)=O | CC(=O)O[CH]COC(C)=O + [CH3] | 383 |
| fluoro | CC(=O)OCC(C)F | CC(=O)OC[CH]F + [CH3] | 387 |
| trifluoromethyl | CC(=O)OCC(C)C(F)(F)F | CC(=O)OC[CH]C(F)(F)F + [CH3] | 387 |

| substituent | molecule | product | bond dissociation enthalpy (kJ/mol) |
| --- | --- | --- | --- |
| tert-butyl | CC(C)(C)c1cccnc1S | CC(C)(C)c1[c]ccnc1S + [H] | 460 |
| isopropyl | CC(C)c1cccnc1S | CC(C)c1[c]ccnc1S + [H] | 465 |
| dihydroxyboryl | OB(O)c1cccnc1S | OB(O)c1[c]ccnc1S + [H] | 469 |
| H | Sc1ccccn1 (2-mercaptopyridine) | Sc1c[c]ccn1 + [H] | 469 |
| chloromethyl | Sc1ncccc1CCl | Sc1ncc[c]c1CCl + [H] | 471 |
| hydroxymethyl | OCc1cccnc1S | OCc1[c]ccnc1S + [H] | 471 |
| 4-nitrophenyl | O=[N+]([O-])c1ccc(-c2cccnc2S)cc1 | O=[N+]([O-])c1ccc(-c2[c]ccnc2S)cc1 + [H] | 471 |
| acetamido | CC(=O)Nc1cccnc1S | CC(=O)Nc1[c]ccnc1S + [H] | 472 |
| ethynyl | C#Cc1cccnc1S | C#Cc1[c]ccnc1S + [H] | 475 |
| difluoromethyl | FC(F)c1cccnc1S | FC(F)c1[c]ccnc1S + [H] | 476 |
| chloro | Sc1ncccc1Cl | Sc1ncc[c]c1Cl + [H] | 477 |
| nitro | O=[N+]([O-])c1cccnc1S | O=[N+]([O-])c1[c]ccnc1S + [H] | 482 |

**Proton affinity**

| substituent | molecule | product | proton affinity (kJ/mol) |
| --- | --- | --- | --- |
| formyl | O=Cc1nc(-c2ccccc2)cs1 | O=Cc1[nH+]c(-c2ccccc2)cs1 | 899 |
| carboxy | O=C(O)c1nc(-c2ccccc2)cs1 | O=C(O)c1[nH+]c(-c2ccccc2)cs1 | 910 |
| carbamoyl | NC(=O)c1nc(-c2ccccc2)cs1 | NC(=O)c1[nH+]c(-c2ccccc2)cs1 | 910 |
| hydroxy | Oc1nc(-c2ccccc2)cs1 | Oc1[nH+]c(-c2ccccc2)cs1 | 912 |
| ethynyl | C#Cc1nc(-c2ccccc2)cs1 | C#Cc1[nH+]c(-c2ccccc2)cs1 | 926 |
| methoxycarbonyl | COC(=O)c1nc(-c2ccccc2)cs1 | COC(=O)c1[nH+]c(-c2ccccc2)cs1 | 930 |
| methylthio | CSc1nc(-c2ccccc2)cs1 | CSc1[nH+]c(-c2ccccc2)cs1 | 940 |
| hydroxymethyl | OCc1nc(-c2ccccc2)cs1 | OCc1[nH+]c(-c2ccccc2)cs1 | 943 |
| cyclopropyl | c1ccc(-c2csc(C3CC3)n2)cc1 | c1ccc(-c2csc(C3CC3)[nH+]2)cc1 | 947 |
| isopropyl | CC(C)c1nc(-c2ccccc2)cs1 | CC(C)c1[nH+]c(-c2ccccc2)cs1 | 948 |
| tert-butyl | CC(C)(C)c1nc(-c2ccccc2)cs1 | CC(C)(C)c1[nH+]c(-c2ccccc2)cs1 | 953 |
| benzyl | c1ccc(Cc2nc(-c3ccccc3)cs2)cc1 | c1ccc(Cc2[nH+]c(-c3ccccc3)cs2)cc1 | 960 |